Electron affinities of radicals (computed, isolated molecules, 298.15 K, from a machine-learned potential, ±0.5 kcal/mol)

radical: anion; electron affinity (kcal/mol)
[C]#CCC1OC1CN: [C-]#CCC1OC1CN; 76.0
C#CCC1OC1C[NH]: C#CCC1OC1C[NH-]; 25.6
[O]B(O)C=CCBr: [O-]B(O)C=CCBr; 80.8
[NH]CC=C=CC1CCC1: [NH-]CC=C=CC1CCC1; 23.9